One bond to hydrogen stretched or pressed, computed positions (bohr) and forces (hartree/bohr, ±0.00018). Atoms in the order of the SMILES, hydrogens last

| molecule | bond | relaxed length (bohr) | length (bohr) | force on H, away from its neighbour (hartree/bohr) | energy above the relaxed shape (hartree) |
| --- | --- | --- | --- | --- | --- |
| C=C[C@@H](CCl)C[C@@H](C=C)C(N)=O | C4–H18 | 2.050 | 1.804 | 0.1267 | 0.0137 |
| C=C(C)[C@@H]1CC[C@H]1C(=O)OC | C11–H25 | 2.054 | 2.464 | -0.0777 | 0.0196 |

C=C[C@@H](CCl)C[C@@H](C=C)C(N)=O:

atom x y z Fx Fy Fz
C1 -3.382 -2.633 -5.056 0.0001 -0.0002 -0.0002
C2 -1.200 -1.523 -4.470 -0.0007 0.0000 0.0004
C3 0.043 -1.713 -1.930 -0.0007 0.0001 -0.0021
C4 2.673 -2.871 -2.127 -0.0480 0.0212 -0.1111
Cl5 4.860 -0.829 -3.725 0.0003 0.0002 -0.0001
C6 0.028 0.886 -0.650 0.0007 0.0001 0.0004
C7 1.352 0.983 1.923 -0.0002 -0.0004 -0.0006
C8 1.293 3.552 3.136 0.0004 0.0003 0.0004
C9 0.067 5.579 2.280 -0.0004 -0.0002 -0.0004
C10 0.237 -1.033 3.660 -0.0001 -0.0003 0.0004
N11 -1.932 -0.365 4.853 0.0002 -0.0001 -0.0001
O12 1.159 -3.133 3.853 0.0001 0.0001 -0.0006
H13 -4.213 -2.433 -6.911 0.0000 0.0000 0.0002
H14 -4.389 -3.780 -3.693 0.0001 0.0002 -0.0001
H15 -0.225 -0.385 -5.869 0.0000 0.0000 0.0000
H16 -1.042 -3.039 -0.771 0.0001 0.0000 0.0000
H17 2.614 -4.610 -3.216 -0.0010 0.0007 -0.0013
H18 3.363 -3.207 -0.494 0.0495 -0.0220 0.1145
H19 0.942 2.253 -1.896 -0.0001 -0.0002 0.0001
H20 -1.939 1.469 -0.442 -0.0003 0.0001 0.0000
H21 3.327 0.441 1.682 0.0001 0.0000 0.0000
H22 2.363 3.716 4.878 -0.0001 -0.0001 -0.0001
H23 -1.017 5.548 0.549 0.0002 0.0000 0.0002
H24 0.151 7.348 3.294 0.0000 0.0002 0.0001
H25 -2.717 -1.610 6.049 0.0001 0.0001 0.0000
H26 -2.509 1.440 4.867 -0.0001 0.0002 0.0000

C=C(C)[C@@H]1CC[C@H]1C(=O)OC:

atom x y z Fx Fy Fz
C1 -3.297 1.974 4.426 -0.0005 0.0002 0.0006
C2 -1.390 0.901 3.175 0.0003 0.0002 -0.0004
C3 -0.157 -1.499 4.041 0.0004 -0.0003 0.0000
C4 -0.319 2.002 0.808 -0.0001 -0.0003 -0.0002
C5 -1.654 4.140 -0.649 0.0001 0.0000 0.0000
C6 -0.769 2.871 -3.119 0.0001 0.0001 -0.0003
C7 -0.453 0.371 -1.643 -0.0006 -0.0005 0.0001
C8 1.817 -1.206 -2.234 0.0018 0.0028 0.0003
O9 3.946 -0.401 -2.377 -0.0016 -0.0005 0.0004
O10 1.230 -3.656 -2.568 0.0051 -0.0038 -0.0029
C11 3.353 -5.249 -3.101 0.0276 0.0232 -0.0562
H12 -4.025 1.144 6.147 0.0001 0.0002 -0.0003
H13 -4.162 3.710 3.782 0.0001 -0.0003 0.0000
H14 -0.988 -2.184 5.791 -0.0002 -0.0001 0.0001
H15 1.863 -1.209 4.343 -0.0001 0.0001 0.0000
H16 -0.344 -2.973 2.608 -0.0001 0.0000 0.0001
H17 1.668 2.494 1.093 0.0000 0.0000 0.0000
H18 -1.053 6.069 -0.283 0.0000 0.0001 0.0001
H19 -3.697 4.006 -0.441 -0.0001 0.0000 0.0000
H20 1.075 3.567 -3.706 -0.0001 0.0000 0.0001
H21 -2.056 2.853 -4.720 0.0001 -0.0001 0.0002
H22 -2.167 -0.768 -1.672 0.0003 0.0002 -0.0001
H23 4.682 -5.214 -1.536 0.0020 0.0021 -0.0030
H24 2.580 -7.128 -3.359 0.0009 0.0010 -0.0031
H25 4.501 -4.488 -5.144 -0.0356 -0.0246 0.0646